**Electron affinities of radicals, computed (gas phase, 298.15 K, machine-learned potential, ±1.8 kJ/mol)**

| radical | anion | electron affinity (kJ/mol) |
| --- | --- | --- |
| CC(C)[SiH2][CH]C#N | CC(C)[SiH2][CH-]C#N | 216 |